Calculated heats of reaction (isolated molecules, 298.15 K, ±0.02 eV):

reaction	type	reaction enthalpy (eV)	ΔG (eV)
C=C(O)CCCl ⇌ C=CC(=C)O + hydrogen chloride (Cl)	loss of hydrogen chloride	0.530	0.088
C=C(O)CCCl + methane (C) ⇌ vinyl alcohol (C=CO) + CCCCl	exchange of groups with methane	0.308	0.226
C=C(O)CCCl + hydrogen bromide (Br) ⇌ OC(CBr)CCCl	addition of hydrogen bromide to the C=C bond	-0.580	-0.117
C=C(O)CCCl + bromine (BrBr) ⇌ OC(Br)(CBr)CCCl	addition of bromine to the C=C bond	-1.170	-0.645
C=C(O)CCCl + hydrogen chloride (Cl) ⇌ CC(O)(Cl)CCCl	addition of hydrogen chloride to the C=C bond	-0.733	-0.236
C=C(O)CCCl + methane (C) ⇌ C=C(C)O + chloroethane (CCCl)	exchange of groups with methane	0.077	-0.009
C=C(O)CCCl + hydrogen chloride (Cl) ⇌ OC(CCl)CCCl	addition of hydrogen chloride to the C=C bond	-0.484	-0.024
C=C(O)CCCl + hydrogen ([H][H]) ⇌ CC(O)CCCl	hydrogenation of the C=C bond	-1.137	-0.767
C=C(O)CCO + hydrogen chloride (Cl) ⇌ CC(O)(Cl)CCO	addition of hydrogen chloride to the C=C bond	-0.791	-0.310
C=C(O)CCO ⇌ C=C(O)CC=O + hydrogen ([H][H])	loss of hydrogen from the alcohol	0.814	0.420
C=C(O)CCO ⇌ C=CC(=C)O + water (O)	loss of water	0.323	-0.161
C=C(O)CCO + hydrogen chloride (Cl) ⇌ OCCC(O)CCl	addition of hydrogen chloride to the C=C bond	-0.468	-0.009
C=C(O)CCO + hydrogen bromide (Br) ⇌ OCCC(O)CBr	addition of hydrogen bromide to the C=C bond	-0.564	-0.103
C=C(O)CCO + methane (C) ⇌ vinyl alcohol (C=CO) + 1-propanol (CCCO)	exchange of groups with methane	0.392	0.285
C=C(O)CCO + bromine (BrBr) ⇌ OCCC(O)(Br)CBr	addition of bromine to the C=C bond	-1.194	-0.688
C=C(O)CCO + chlorine (ClCl) ⇌ C=C(O)C(Cl)CO + hydrogen chloride (Cl)	chlorination of a saturated carbon	-1.231	-1.216
C=C(O)CCl + 1,3-butadiene (C=CC=C) ⇌ OC1(CCl)CC=CCC1	Diels-Alder reaction with 1,3-butadiene	-1.723	-1.073
C=C(O)CCl + water (O) ⇌ CC(O)(O)CCl	addition of water to the C=C bond	-0.801	-0.301
C=C(O)CCl + methane (C) ⇌ C=C(C)O + chloromethane (CCl)	exchange of groups with methane	0.078	0.022
C=C(O)CCl + water (O) ⇌ C=C(O)CO + hydrogen chloride (Cl)	exchange of chlorine for hydroxyl	0.198	0.228
C=C(O)CCl + water (O) ⇌ OCC(O)CCl	addition of water to the C=C bond	-0.318	0.173
C=C(O)CCl + hydrogen bromide (Br) ⇌ CC(O)(Br)CCl	addition of hydrogen bromide to the C=C bond	-0.812	-0.330
C=C(O)CCl + hydrogen ([H][H]) ⇌ CC(O)CCl	hydrogenation of the C=C bond	-1.236	-0.859
C=C(O)CCl + bromine (BrBr) ⇌ OC(Br)(CCl)CBr	addition of bromine to the C=C bond	-1.164	-0.663
C=C(O)CF + 1,3-butadiene (C=CC=C) ⇌ OC1(CF)CC=CCC1	Diels-Alder reaction with 1,3-butadiene	-1.742	-1.091
C=C(O)CF + hydrogen chloride (Cl) ⇌ CC(O)(Cl)CF	addition of hydrogen chloride to the C=C bond	-0.773	-0.298
C=C(O)CF + chlorine (ClCl) ⇌ C=C(O)C(F)Cl + hydrogen chloride (Cl)	chlorination of a saturated carbon	-1.273	-1.263
C=C(O)CF + hydrogen chloride (Cl) ⇌ OC(CF)CCl	addition of hydrogen chloride to the C=C bond	-0.505	-0.043
C=C(O)CF + hydrogen bromide (Br) ⇌ CC(O)(Br)CF	addition of hydrogen bromide to the C=C bond	-0.823	-0.347
C=C(O)CF + hydrogen bromide (Br) ⇌ OC(CF)CBr	addition of hydrogen bromide to the C=C bond	-0.601	-0.137
C=C(O)CF + bromine (BrBr) ⇌ OC(Br)(CF)CBr	addition of bromine to the C=C bond	-1.187	-0.686
C=C(O)CF + methane (C) ⇌ C=C(C)O + fluoromethane (CF)	exchange of groups with methane	0.113	0.061